Conformers of C[C@@H]1CC[C@@H]2S[C@@](Cl)(CCO)CCC[C@@H]2C1, computed (gas phase, atoms numbered as in the SMILES, hydrogens last, ±0.4 kJ/mol)

conformer	shape	ΔE (kJ/mol)
1	S6-C7-C9-C10 -44°; C7-C9-C10-O11 -178°; C9-C10-O11-H30 69°; C1 on C2 equatorial; S6 on C5 axial; C14 on C15 equatorial	0.00
2	S6-C7-C9-C10 58°; C7-C9-C10-O11 -81°; C9-C10-O11-H30 39°; C1 on C2 equatorial; S6 on C5 axial; C14 on C15 equatorial	0.64
3	S6-C7-C9-C10 -61°; C7-C9-C10-O11 -88°; C9-C10-O11-H30 64°; C1 on C2 equatorial; S6 on C5 axial; C14 on C15 equatorial	1.87
4	S6-C7-C9-C10 -44°; C7-C9-C10-O11 93°; C9-C10-O11-H30 79°; C1 on C2 equatorial; S6 on C5 axial; C14 on C15 equatorial	5.42
5	S6-C7-C9-C10 -56°; C7-C9-C10-O11 178°; C9-C10-O11-H30 72°; C1 on C2 equatorial; S6 on C5 axial; C14 on C15 equatorial	5.54